Geometry, computed (isolated molecules, Å, at the energy minimum)

CP(C)C[C@@H](O)C(O)O, C5H13O3P:

Rotational constants (GHz): 2.356, 0.703, 0.678

22
CP(C)C[C@@H](O)C(O)O C5H13O3P
C -0.1482 0.5690 -2.4851
P 0.6747 -0.5662 -1.2974
C 0.1174 -2.1685 -1.9958
C -0.5286 -0.4634 0.1011
C -0.3477 0.7736 0.9549
O -1.4672 0.8622 1.8314
C 0.9118 0.7234 1.8100
O 0.8613 -0.3175 2.7368
O 0.9647 1.9818 2.4541
H -1.2069 0.3316 -2.6040
H 0.3442 0.4908 -3.4539
H -0.0508 1.6001 -2.1478
H 0.4094 -2.9786 -1.3292
H 0.6040 -2.3311 -2.9568
H -0.9644 -2.1943 -2.1365
H -0.3978 -1.3502 0.7244
H -1.5494 -0.4729 -0.2879
H -0.2943 1.6704 0.3302
H -1.3513 1.6711 2.3406
H 1.8027 0.5564 1.2049
H -0.0384 -0.3199 3.0866
H 1.6548 1.9321 3.1194

O=C(C[SiH3])/N=C\c1cccs1, C7H9NOSSi:

Rotational constants (GHz): 1.331, 0.589, 0.531

20
O=C(C[SiH3])/N=C\c1cccs1 C7H9NOSSi
O 1.8510 1.9111 0.2163
C 1.9127 0.7049 0.3015
C 1.9220 -0.0377 1.6048
Si 0.2470 -0.7439 2.1077
N 2.0846 -0.1215 -0.8183
C 1.1282 -0.4852 -1.5779
C -0.2879 -0.1457 -1.4735
C -0.9193 0.9230 -0.8762
C -2.3280 0.8545 -0.9966
C -2.7447 -0.2536 -1.6836
S -1.4334 -1.2129 -2.1967
H 2.6242 -0.8702 1.5513
H 2.2403 0.6525 2.3856
H -0.2172 -1.7426 1.1268
H -0.7501 0.3345 2.2271
H 0.4223 -1.3967 3.4189
H 1.3914 -1.1494 -2.3987
H -0.3862 1.7330 -0.4050
H -3.0030 1.5969 -0.6013
H -3.7540 -0.5509 -1.9123

CC(C)(C)[C@@](C)(S)c1ccc(SCc2nn[nH]n2)nn1, C12H18N6S2:

Rotational constants (GHz): 0.490, 0.182, 0.160

38
CC(C)(C)[C@@](C)(S)c1ccc(SCc2nn[nH]n2)nn1 C12H18N6S2
C -3.6764 0.5303 0.9066
C -2.2142 0.4291 0.4691
C -2.1804 -0.1223 -0.9565
C -1.6171 1.8418 0.4359
C -1.4065 -0.4815 1.4712
C -1.6926 -0.0965 2.9282
S -1.9324 -2.2384 1.3933
C 0.0846 -0.3846 1.1804
C 0.9249 0.4856 1.8979
C 2.2413 0.5678 1.5317
C 2.6554 -0.2316 0.4570
S 4.3242 -0.1356 -0.0691
C 4.2401 -1.0854 -1.5945
C 3.3262 -0.5097 -2.6223
N 2.8909 0.7706 -2.6580
N 2.1086 0.8628 -3.7038
N 2.1065 -0.3349 -4.2496
N 2.8449 -1.2348 -3.6229
N 1.8359 -1.0522 -0.1843
N 0.5535 -1.1227 0.1824
H -4.1181 -0.4579 1.0320
H -3.7890 1.0863 1.8368
H -4.2408 1.0581 0.1376
H -1.1622 -0.2578 -1.3169
H -2.6866 0.5836 -1.6164
H -2.6996 -1.0772 -1.0211
H -0.6247 1.8516 -0.0145
H -1.5519 2.2915 1.4270
H -2.2593 2.4816 -0.1699
H -0.9993 -0.6084 3.5937
H -1.6120 0.9773 3.0912
H -2.7014 -0.3963 3.2033
H -1.2255 -2.5551 0.3026
H 0.5422 1.0857 2.7089
H 2.9368 1.2273 2.0314
H 3.9349 -2.1064 -1.3837
H 5.2669 -1.0949 -1.9602
H 1.5724 -0.5466 -5.0748

O=C[C@@H]1C[C@@H]2CS[C@@H](Br)[C@H]2C[C@@H]1O, C9H13BrO2S:

Rotational constants (GHz): 0.989, 0.304, 0.266

26
O=C[C@@H]1C[C@@H]2CS[C@@H](Br)[C@H]2C[C@@H]1O C9H13BrO2S
O 1.2524 1.6004 -3.2083
C 0.9297 0.4814 -2.8783
C 0.8216 0.0109 -1.4547
C -0.6267 -0.4098 -1.1634
C -0.7370 -0.9162 0.2672
C -2.1601 -1.2401 0.6996
S -2.1688 -1.1618 2.5263
C -0.5316 -0.4312 2.6380
Br 0.8241 -1.7489 3.2285
C -0.2290 0.1284 1.2559
C 1.2042 0.5438 0.9666
C 1.3197 1.0609 -0.4588
O 0.5502 2.2500 -0.5460
H 0.6704 -0.2675 -3.6482
H 1.4560 -0.8812 -1.3730
H -1.2798 0.4567 -1.2912
H -0.9478 -1.1766 -1.8725
H -0.1184 -1.8132 0.3816
H -2.4819 -2.2298 0.3845
H -2.8591 -0.4974 0.3156
H -0.5096 0.3149 3.4242
H -0.8674 1.0140 1.1587
H 1.5299 1.3253 1.6540
H 1.8711 -0.3104 1.0923
H 2.3685 1.2815 -0.6786
H 0.7193 2.6160 -1.4202

CO[C@H]1CC[C@@H](CN)CC1, C8H17NO:

Rotational constants (GHz): 2.487, 0.759, 0.689

27
CO[C@H]1CC[C@@H](CN)CC1 C8H17NO
C 2.5297 -1.9703 -0.8639
O 1.2538 -1.4521 -1.1553
C 0.2815 -1.7519 -0.1613
C 0.5060 -0.9551 1.1207
C 0.3685 0.5435 0.8740
C -0.9936 0.8887 0.2758
C -1.1255 2.3765 -0.0103
N -1.0146 3.1754 1.2110
C -1.2242 0.0826 -0.9999
C -1.0728 -1.4160 -0.7615
H 2.9871 -1.4843 0.0018
H 2.4818 -3.0478 -0.6746
H 3.1541 -1.7907 -1.7349
H 0.3315 -2.8260 0.0605
H -0.2418 -1.2785 1.8502
H 1.4804 -1.1885 1.5517
H 1.1509 0.8676 0.1802
H 0.5151 1.0804 1.8125
H -1.7643 0.6239 1.0087
H -0.3860 2.6494 -0.7751
H -2.1112 2.5644 -0.4390
H -1.2919 4.1298 1.0272
H -0.0526 3.2152 1.5195
H -2.2192 0.2941 -1.3975
H -0.5009 0.3966 -1.7567
H -1.1950 -1.9680 -1.6937
H -1.8468 -1.7591 -0.0700

CO[C@H]1CC[C@H](CN)CC1, C8H17NO:

Rotational constants (GHz): 3.607, 0.622, 0.558

27
CO[C@H]1CC[C@H](CN)CC1 C8H17NO
C -1.1611 3.2520 1.6691
O -1.2068 2.5715 0.4365
C -0.3405 1.4511 0.3792
C -0.8614 0.2702 1.1884
C 0.0405 -0.9480 1.0129
C 0.1879 -1.3410 -0.4540
C 1.0877 -2.5679 -0.5907
N 1.2325 -3.1334 -1.9271
C 0.7006 -0.1484 -1.2552
C -0.1935 1.0751 -1.0824
H -1.5234 2.6364 2.4955
H -0.1422 3.5810 1.8975
H -1.8032 4.1234 1.5764
H 0.6450 1.7440 0.7733
H -1.8715 0.0413 0.8378
H -0.9336 0.5311 2.2449
H 1.0341 -0.7271 1.4190
H -0.3515 -1.7893 1.5878
H -0.8065 -1.6070 -0.8367
H 2.0869 -2.3167 -0.2249
H 0.7089 -3.3561 0.0632
H 1.6479 -2.4599 -2.5564
H 0.3249 -3.3658 -2.3095
H 1.7166 0.0874 -0.9176
H 0.7701 -0.4005 -2.3148
H 0.2017 1.9295 -1.6321
H -1.1902 0.8672 -1.4801